**Binding of pairs of molecules (computed, gas phase, best geometry found, against the relaxed molecules far apart, machine-learned potential, ±0.1 kcal/mol)**

pair                                       binding energy (kcal/mol)  closest contact
acetonitrile (CC#N) with chlorine (ClCl)   3.2                        N···Cl 2.83 Å
thiophene (c1ccsc1) with bromine (BrBr)    4.4                        C···Br 3.07 Å
CCC(C)(C)Cl with hydrogen fluoride (F)     6.0                        Cl···H 2.18 Å
C#COC(C)=O with tetrahydrofuran (C1CCOC1)  7.4                        H···O 2.54 Å